Relaxed molecules, calculated positions (Å). Atoms in the order of the SMILES, hydrogens last

**CC(=O)[C@@H](F)Cc1ccc(Cl)cc1**

Double bond: C2=O3
Aromatic bonds: C7:C8, C7:C13, C8:C9, C9:C10, C10:C12, C12:C13

atom	x (Å)	y (Å)	z (Å)
C1	0.028	0.800	2.426
C2	0.765	-0.444	2.036
O3	1.966	-0.571	2.116
C4	-0.042	-1.605	1.471
F5	-1.402	-1.356	1.611
C6	0.282	-1.831	0.000
C7	0.056	-0.598	-0.833
C8	-1.221	-0.272	-1.293
C9	-1.444	0.892	-2.019
C10	-0.377	1.739	-2.284
Cl11	-0.644	3.188	-3.192
C12	0.903	1.438	-1.837
C13	1.110	0.270	-1.114
H14	0.736	1.545	2.773
H15	-0.531	1.172	1.566
H16	-0.702	0.572	3.203
H17	0.188	-2.499	2.052
H18	-0.338	-2.656	-0.354
H19	1.324	-2.140	-0.056
H20	-2.051	-0.931	-1.078
H21	-2.431	1.142	-2.377
H22	1.721	2.109	-2.055
H23	2.104	0.036	-0.758

**C#CC[C@@H]1C[C@@H]1C#N**

Triple bonds: C1#C2, C7#N8

atom	x (Å)	y (Å)	z (Å)
C1	-0.496	1.272	-2.924
C2	0.057	0.775	-1.976
C3	0.702	0.154	-0.820
C4	-0.288	-0.632	0.005
C5	-1.080	0.056	1.065
C6	0.011	-0.918	1.462
C7	1.224	-0.400	2.035
N8	2.207	0.026	2.474
H9	-0.973	1.716	-3.762
H10	1.506	-0.501	-1.161
H11	1.169	0.925	-0.205
H12	-0.778	-1.440	-0.519
H13	-2.097	-0.255	1.243
H14	-0.874	1.102	1.233
H15	-0.289	-1.879	1.850